Calculated forces (meV/Å, ±9) and positions (Å), distorted molecules. Atoms in the order of the SMILES, hydrogens last

# O=[N+]([O-])/C=C/[C@H]1C[C@@H]1C(F)(F)F

Energy above the relaxed shape: 1366 meV

atom Fx Fy Fz x y z
O1 -401 2634 2521 1.007 -3.916 -1.726
N2 610 -2069 -3104 1.014 -3.166 -0.654
O3 -500 956 32 1.355 -3.632 0.417
C4 707 -1229 4632 0.728 -1.698 -0.883
C5 1446 -2225 1570 0.764 -0.909 0.222
C6 -5320 -3768 -4373 0.596 0.560 0.271
C7 1509 875 1512 -0.189 1.160 -0.961
C8 1474 2463 73 -0.888 0.903 0.332
C9 1306 716 1851 -1.254 2.074 1.159
F10 -1847 657 -1482 -2.357 2.666 0.849
F11 10 -1271 676 -1.398 1.800 2.460
F12 561 192 -855 -0.295 3.016 1.179
H13 -401 538 -2461 0.560 -1.483 -1.862
H14 -709 1461 -2858 1.026 -1.482 1.274
H15 3168 2908 2445 1.270 1.083 0.742
H16 -422 -342 475 0.125 2.160 -1.277
H17 -100 -843 -775 -0.457 0.535 -1.760
H18 -1090 -1655 120 -1.621 0.176 0.347

# CP(C)CC(=O)/C=C(\O)CO

Energy above the relaxed shape: 1294 meV

atom Fx Fy Fz x y z
C1 1418 2973 3925 1.726 0.654 -3.242
P2 259 532 -1042 1.390 0.422 -1.338
C3 -1047 258 1444 2.250 -1.180 -1.117
C4 48 207 -3014 -0.377 -0.164 -1.402
C5 -528 1496 145 -0.800 -0.653 -0.092
O6 -191 -1205 495 -0.887 -1.859 0.110
C7 392 -1733 -1962 -1.081 0.353 0.925
C8 -115 4348 2017 -1.435 -0.135 2.118
O9 -63 -2143 -1028 -1.587 -1.349 2.486
C10 -4517 -4637 1550 -1.650 0.899 3.251
O11 4287 3314 -1585 -1.491 2.192 3.091
H12 208 183 -190 1.147 1.521 -3.538
H13 -973 -60 -277 2.827 0.834 -3.292
H14 -977 -3274 -2069 1.431 -0.159 -3.736
H15 -87 -931 -1165 1.911 -1.845 -1.859
H16 412 621 -479 1.973 -1.670 -0.155
H17 741 -162 27 3.297 -0.979 -1.179
H18 510 -626 772 -0.986 0.698 -1.796
H19 79 531 1101 -0.463 -0.952 -2.212
H20 39 310 406 -1.056 1.383 0.638
H21 137 200 997 -1.449 -1.868 1.598
H22 1490 -391 -769 -2.770 0.822 3.571
H23 866 -290 551 -1.197 0.493 4.134
H24 -2387 481 154 -0.482 2.293 2.973